# Isomers (computed, gas phase, 298.15 K)

## C14H16O2 (±0.011 eV)

isomer: relative enthalpy (eV)
CC(=O)C/C(=C/Oc1ccccc1)C1CC1: 0.081
CC(=O)C/C(=C\Oc1ccccc1)C1CC1: 0.000

## C10H10ClNO2 (±0.01 eV)

O=C(CCO)/N=C\c1ccc(Cl)cc1: 0.127
O=C(CCO)/N=C/c1ccc(Cl)cc1: 0.000

## C7H12O3 (±0.02 eV)

C#CCC[C@H](O)[C@H](O)OC: 1.508
CO[C@H]1CC[C@H](OC)C1=O: 0.697
C=CCCOCC(=O)OC: 0.517
COC/C=C/CCC(=O)O: 0.000

## C7H14N2O (±0.009 eV)

C=C(CN)CO/C=C\CN: 0.047
C=C(CN)CO/C=C/CN: 0.000